## Calculated reaction enthalpies from bond strengths (isolated molecules, 298.15 K, bond dissociation enthalpies in kJ/mol, machine-learned potential, ±2 kJ/mol)

NC=CC=CCc1ccccc1 + O -> NC=CC=CO + Cc1ccccc1; broken C-C in NC=CC=CCc1ccccc1 374.4, O-H in O 496.4; formed C-O in NC=CC=CO 469.8, C-H in Cc1ccccc1 374.7; ΔH 870.8 - 844.5 = 26.3 kJ/mol